**Electron affinities of radicals, computed (isolated molecules, 298.15 K, ±3 kJ/mol)**

radical: anion, electron affinity (kJ/mol)
[O]N=CC(Cl)N(C(=NO)C(F)(F)F)c1nc(F)ns1: [O-]N=CC(Cl)N(C(=NO)C(F)(F)F)c1nc(F)ns1, 266.5
[O]N=C(N(c1nc(F)ns1)C(Cl)C=NO)C(F)(F)F: [O-]N=C(N(c1nc(F)ns1)C(Cl)C=NO)C(F)(F)F, 336.4